# Isomers, computed (gas phase, 298.15 K)

## C12H12O3 (±0.011 eV)

isomer	relative enthalpy (eV)
Cc1ccc([C@H]2C(=O)OC[C@@H]2C=O)cc1	0.000
Cc1ccc([C@H]2C(=O)OC[C@H]2C=O)cc1	0.043

## C11H16ClFN2O3S (±0.013 eV)

isomer	relative enthalpy (eV)
CSc1cn[nH]c1[C@H](F)O[C@@]1(CCO)CO[C@H](Cl)C1	0.000
CSc1cn[nH]c1[C@H](F)O[C@]1(CCO)CO[C@H](Cl)C1	0.063
CSc1cn[nH]c1[C@H](F)O[C@]1(CCO)CO[C@@H](Cl)C1	0.065
CSc1cn[nH]c1[C@H](F)O[C@@]1(CCO)CO[C@@H](Cl)C1	0.107

## C8H13NO3 (±0.02 eV)

isomer	relative enthalpy (eV)
C=C(CCO)CO/C=C/C(N)=O	0.000
C=C(CN)CO/C=C\CC(=O)O	0.058
C=C(CO/C=C\CO)NC(C)=O	0.170
C=C[C@H](OC/C=C/CO)C(N)=O	0.252
C=C(CO/C=C\NC(C)=O)OC	0.383
C=C(CO/C=C/CN)C(=O)OC	0.506
C=C(CN)CO/C=C/OC(C)=O	0.533
C=C(CO/C=C/C(C)C)[N+](=O)[O-]	3.102

## C10H11N5O2S2 (±0.04 eV)

isomer	relative enthalpy (eV)
N[C@H]1CN[C@@H](S(=O)(=O)c2ccc3nncnc3c2)S1	0.000
CS(=O)(=O)c1cc(/C=C/c2cc(NN)cnn2)ns1	1.246

## C10H12O3S (±0.01 eV)

isomer	relative enthalpy (eV)
C[S@](=O)[C@H](O)/C=C\Oc1ccccc1	0.000
C[S@](=O)[C@H](O)/C=C/Oc1ccccc1	0.004
C[S@](=O)[C@@H](O)/C=C\Oc1ccccc1	0.015
C[S@](=O)[C@@H](O)/C=C/Oc1ccccc1	0.042

## C11H20N4O3 (±0.012 eV)

isomer	relative enthalpy (eV)
CN[C@H]1CCO[C@](/C=N/O)(/C=N/[C@H]2CCOC2)N1	0.000
CN[C@H]1CCO[C@](/C=N\O)(/C=N\[C@@H]2CCOC2)N1	0.168
CN[C@H]1CCO[C@](/C=N\O)(/C=N\[C@H]2CCOC2)N1	0.284